Electron affinities of radicals (calculated, gas phase, 298.15 K, ±2 kJ/mol)

radical              anion                 electron affinity (kJ/mol)
CSC1CCCC(C[NH])C1    CSC1CCCC(C[NH-])C1    88.2
CCCN[CH]C=O          CCCN[CH-]C=O          112.8
CCC[N]CC=O           CCC[N-]CC=O           130.6
CCC1C[C](C=O)CO1     CCC1C[C-](C=O)CO1     175.5
O=C(B(O)O)[C]1CC1    O=C(B(O)O)[C-]1CC1    214.0
COCCO[SiH2]C([O])=O  COCCO[SiH2]C(=O)[O-]  282.3